Geometry and vibrations (calculated, isolated molecules, Å, at the energy minimum)

N#Cc1nncs1, C3HN3S

8
C3HN3S
C -0.397 0.042 0.533
N -0.168 0.161 -1.660
N -1.013 0.258 -0.599
C 1.051 -0.122 -1.298
S 1.282 -0.300 0.390
N -1.553 0.113 2.842
C -1.057 0.085 1.796
H 1.856 -0.238 -2.005

Frequencies (harmonic, cm-1): 159, 163, 421, 490, 517, 569, 628, 684, 780, 833, 914, 1060, 1190, 1255, 1414, 1452, 2293, 3250
Zero-point energy: 1.120 eV
Entropy at 298.15 K (vibrations below 60 cm^-1 counted as 60): 321.1 J/(mol K)
Rotational constants (GHz): 5.582, 1.897, 1.416

N#Cc1nnn(C(=O)CNC(=O)N[C@]23CSCCCC[C@H]2C3)n1, C13H17N7O2S

40
C13H17N7O2S
H -0.749 -4.544 1.298
H -3.931 -2.274 -2.006
H 2.242 3.026 -0.631
H -2.331 -3.988 -2.549
C 0.664 0.923 -0.704
O 0.020 1.905 -0.387
C -2.070 -1.283 -1.718
C -2.482 -3.768 -1.489
H -1.556 -1.436 -2.660
H -2.382 -1.084 1.086
H 0.742 -1.061 -1.095
C -1.216 -3.725 0.752
C 2.391 2.178 1.320
N 4.440 7.694 1.769
H -0.380 -3.372 -1.205
H 2.525 0.093 -0.580
C -2.327 0.155 -1.364
C 3.424 5.357 2.183
C 2.648 2.127 -0.175
C -1.160 -3.992 -0.760
H -0.856 -5.027 -0.923
N 0.114 -0.272 -1.090
N 2.997 4.926 3.403
H -0.999 -0.038 1.363
N 2.736 3.451 1.925
H -3.203 0.372 -0.768
H -2.247 -3.663 1.107
C -1.349 -0.902 0.795
H 3.724 2.130 -0.344
C 3.983 6.648 1.952
C -3.058 -2.360 -1.356
C -1.224 -0.591 -0.677
H -3.427 -2.197 -0.342
S -0.316 -2.276 1.359
O 1.978 1.297 2.002
N 2.054 0.963 -0.765
H -2.039 0.927 -2.059
N 3.272 4.451 1.235
H -3.219 -4.489 -1.127
N 2.567 3.718 3.224

Frequencies (harmonic, cm-1): 13, 16, 21, 45, 52, 75, 97, 104, 116, 139, 157, 175, 198, 209, 214, 223, 266, 276, 308, 329, 344, 354, 384, 412, 414, 441, 455, 475, 482, 505, 525, 547, 560, 616, 641, 668, 690, 724, 740, 756, 768, 776, 796, 805, 823, 827, 887, 893, 933, 956, 966, 984, 999, 1011, 1019, 1035, 1055, 1063, 1082, 1092, 1102, 1124, 1136, 1175, 1192, 1196, 1211, 1214, 1247, 1253, 1266, 1271, 1300, 1304, 1309, 1321, 1332, 1335, 1357, 1381, 1386, 1393, 1408, 1442, 1444, 1460, 1468, 1489, 1495, 1504, 1508, 1512, 1517, 1550, 1768, 1860, 2311, 3026, 3039, 3041, 3044, 3056, 3064, 3080, 3086, 3087, 3100, 3114, 3145, 3145, 3152, 3246, 3581, 3613
Zero-point energy: 8.536 eV
Entropy at 298.15 K (vibrations below 60 cm^-1 counted as 60): 640.4 J/(mol K)
Rotational constants (GHz): 0.722, 0.092, 0.087

N#Cc1nnn(C(=O)COC(F)(F)F)n1, C5H2F3N5O2

17
C5H2F3N5O2
C -2.347 -0.815 2.171
O 0.944 -0.325 1.623
N 2.100 0.871 -0.619
C 2.157 1.235 -1.887
O -1.476 -1.596 1.499
C 3.246 1.963 -2.450
N 1.067 0.845 -2.611
F -1.859 0.405 2.401
F -3.485 -0.649 1.492
N 0.933 0.244 -0.595
C -0.970 -1.030 0.310
N 4.121 2.551 -2.925
H -1.660 -0.318 -0.140
N 0.304 0.219 -1.776
C 0.366 -0.365 0.590
F -2.618 -1.397 3.315
H -0.822 -1.840 -0.400

Frequencies (harmonic, cm-1): 28, 40, 48, 79, 108, 119, 189, 208, 241, 277, 307, 448, 465, 474, 493, 540, 560, 596, 623, 643, 681, 693, 758, 802, 873, 978, 1031, 1038, 1110, 1154, 1199, 1208, 1240, 1254, 1332, 1334, 1355, 1385, 1426, 1477, 1515, 1877, 2313, 3088, 3144
Zero-point energy: 2.526 eV
Entropy at 298.15 K (vibrations below 60 cm^-1 counted as 60): 478.2 J/(mol K)
Rotational constants (GHz): 2.159, 0.244, 0.234

N#Cc1nnn([C@H](CO)NCC2(CCO)CCNCC2)n1, C12H21N7O2

42
C12H21N7O2
N 0.072 -0.475 1.283
H -1.842 -0.737 -0.663
H 3.711 -2.198 -1.245
O -2.469 0.141 3.854
N 2.470 3.691 5.388
C -1.291 -0.115 -1.372
N -0.943 2.688 2.426
N -0.252 3.520 3.165
H -1.670 -1.451 -3.026
H 2.003 0.209 -2.307
H -0.277 -2.396 -0.727
C 0.369 0.175 -3.705
N -0.406 1.495 2.602
N 0.615 1.476 3.430
H 0.384 -2.212 -2.338
C 1.824 -2.381 -0.787
C 0.693 0.190 0.128
H 1.843 -3.470 -0.891
C -1.785 -0.383 -2.786
H -1.671 0.644 1.259
H -1.501 0.935 -1.146
H 0.488 1.266 0.153
H -2.847 -0.148 -2.855
H -2.079 -1.431 2.538
C 1.671 3.276 4.664
C 0.939 0.436 -2.319
H -0.816 -0.987 3.695
O 2.888 -1.797 -1.531
H 0.862 0.824 -4.427
H 0.812 1.501 -2.105
H -1.429 0.368 -4.645
N -1.059 0.477 -3.711
C 0.219 -0.363 -1.218
C -1.590 -0.593 3.037
H 1.935 -2.153 0.277
C 0.492 -1.877 -1.306
C 0.689 2.761 3.766
H -3.240 0.394 3.343
H 1.775 0.082 0.198
H 0.576 -0.862 -4.005
H 0.769 -0.784 1.946
C -0.932 0.265 1.962

Frequencies (harmonic, cm-1): 16, 25, 37, 43, 56, 69, 105, 126, 132, 149, 157, 166, 184, 220, 254, 260, 278, 288, 307, 318, 333, 353, 370, 420, 435, 466, 477, 488, 524, 540, 553, 572, 584, 612, 686, 709, 731, 754, 786, 806, 828, 845, 872, 906, 938, 974, 978, 1001, 1031, 1044, 1048, 1053, 1055, 1073, 1084, 1102, 1115, 1122, 1144, 1162, 1179, 1191, 1192, 1203, 1221, 1222, 1232, 1249, 1264, 1276, 1310, 1316, 1329, 1334, 1352, 1355, 1361, 1365, 1372, 1391, 1397, 1399, 1414, 1428, 1430, 1433, 1455, 1472, 1478, 1488, 1492, 1497, 1504, 1504, 1513, 1519, 1522, 1540, 2311, 2950, 2958, 3009, 3011, 3012, 3029, 3038, 3049, 3052, 3065, 3078, 3083, 3086, 3098, 3103, 3120, 3120, 3536, 3550, 3843, 3851
Zero-point energy: 9.665 eV
Entropy at 298.15 K (vibrations below 60 cm^-1 counted as 60): 624.3 J/(mol K)
Rotational constants (GHz): 0.471, 0.158, 0.150